## Calculated bond dissociation enthalpy by substituent (isolated molecules, 298.15 K, ±0.5 kcal/mol)

substituent: molecule, product, bond dissociation enthalpy (kcal/mol)
- H: CCCSSC, [CH2]CC + CS[S], 59.1
- aminomethyl: CCCSSCCN, [CH2]CC + NCCS[S], 59.5
- methylsulfonyl: CCCSSCS(C)(=O)=O, [CH2]CC + CS(=O)(=O)CS[S], 62.6
- cyanomethyl: CCCSSCCC#N, [CH2]CC + N#CCCS[S], 60.8
- ethyl: CCCSSCCC, [CH2]CC + CCCS[S], 59.2
- difluoromethyl: CCCSSCC(F)F, [CH2]CC + FC(F)CS[S], 60.5
- carboxy: CCCSSCC(=O)O, [CH2]CC + O=C(O)CS[S], 61.6

- methoxy: COCNS(=O)(=O)CC1CC1, COCN[S](=O)=O + [CH2]C1CC1, 73.1
- amino: NCNS(=O)(=O)CC1CC1, NCN[S](=O)=O + [CH2]C1CC1, 72.0
- acetamido: CC(=O)NCNS(=O)(=O)CC1CC1, CC(=O)NCN[S](=O)=O + [CH2]C1CC1, 73.7
- cyano: N#CCNS(=O)(=O)CC1CC1, N#CCN[S](=O)=O + [CH2]C1CC1, 75.0
- H: CNS(=O)(=O)CC1CC1, CN[S](=O)=O + [CH2]C1CC1, 72.0
- formyl: O=CCNS(=O)(=O)CC1CC1, O=CCN[S](=O)=O + [CH2]C1CC1, 73.0
- methylthio: CSCNS(=O)(=O)CC1CC1, CSCN[S](=O)=O + [CH2]C1CC1, 72.6
- dimethylamino: CN(C)CNS(=O)(=O)CC1CC1, CN(C)CN[S](=O)=O + [CH2]C1CC1, 71.2
- methoxycarbonyl: COC(=O)CNS(=O)(=O)CC1CC1, COC(=O)CN[S](=O)=O + [CH2]C1CC1, 72.2
- isopropyl: CC(C)CNS(=O)(=O)CC1CC1, CC(C)CN[S](=O)=O + [CH2]C1CC1, 71.8
- phenyl: O=S(=O)(CC1CC1)NCc1ccccc1, O=[S](=O)NCc1ccccc1 + [CH2]C1CC1, 72.8
- vinyl: C=CCNS(=O)(=O)CC1CC1, C=CCN[S](=O)=O + [CH2]C1CC1, 72.2
- methyl: CCNS(=O)(=O)CC1CC1, CCN[S](=O)=O + [CH2]C1CC1, 72.0
- trifluoromethyl: O=S(=O)(CC1CC1)NCC(F)(F)F, O=[S](=O)NCC(F)(F)F + [CH2]C1CC1, 72.9
- carboxy: O=C(O)CNS(=O)(=O)CC1CC1, O=C(O)CN[S](=O)=O + [CH2]C1CC1, 72.5
- cyclopropyl: O=S(=O)(CC1CC1)NCC1CC1, O=[S](=O)NCC1CC1 + [CH2]C1CC1, 72.2
- carbamoyl: NC(=O)CNS(=O)(=O)CC1CC1, NC(=O)CN[S](=O)=O + [CH2]C1CC1, 72.7
- ethynyl: C#CCNS(=O)(=O)CC1CC1, C#CCN[S](=O)=O + [CH2]C1CC1, 72.0
- acetoxy: CC(=O)OCNS(=O)(=O)CC1CC1, CC(=O)OCN[S](=O)=O + [CH2]C1CC1, 72.5
- mercapto: O=S(=O)(CC1CC1)NCS, O=[S](=O)NCS + [CH2]C1CC1, 73.5

- acetyl: CC(=O)c1ccc(S)o1, CC(=O)c1[c]cc(S)o1 + [H], 121.0
- acetamido: CC(=O)Nc1ccc(S)o1, CC(=O)Nc1[c]cc(S)o1 + [H], 121.5
- cyclopropyl: Sc1ccc(C2CC2)o1, Sc1c[c]c(C2CC2)o1 + [H], 119.2
- hydroxymethyl: OCc1ccc(S)o1, OCc1[c]cc(S)o1 + [H], 119.9
- ethynyl: C#Cc1ccc(S)o1, C#Cc1[c]cc(S)o1 + [H], 120.3
- carboxy: O=C(O)c1ccc(S)o1, O=C(O)c1[c]cc(S)o1 + [H], 121.0
- mercapto: Sc1ccc(S)o1, Sc1[c]cc(S)o1 + [H], 120.0
- methoxycarbonyl: COC(=O)c1ccc(S)o1, COC(=O)c1[c]cc(S)o1 + [H], 120.5
- methylsulfonyl: CS(=O)(=O)c1ccc(S)o1, CS(=O)(=O)c1[c]cc(S)o1 + [H], 121.6
- methylthio: CSc1ccc(S)o1, CSc1[c]cc(S)o1 + [H], 120.1
- isopropyl: CC(C)c1ccc(S)o1, CC(C)c1[c]cc(S)o1 + [H], 119.6
- tert-butyl: CC(C)(C)c1ccc(S)o1, CC(C)(C)c1[c]cc(S)o1 + [H], 119.5
- vinyl: C=Cc1ccc(S)o1, C=Cc1[c]cc(S)o1 + [H], 119.8
- amino: Nc1ccc(S)o1, Nc1[c]cc(S)o1 + [H], 120.5
- bromo: Sc1ccc(Br)o1, Sc1c[c]c(Br)o1 + [H], 121.0
- aminomethyl: NCc1ccc(S)o1, NCc1[c]cc(S)o1 + [H], 119.7
- ethyl: CCc1ccc(S)o1, CCc1[c]cc(S)o1 + [H], 119.7
- trifluoromethyl: FC(F)(F)c1ccc(S)o1, FC(F)(F)c1[c]cc(S)o1 + [H], 121.0
- chloro: Sc1ccc(Cl)o1, Sc1c[c]c(Cl)o1 + [H], 121.1
- dimethylamino: CN(C)c1ccc(S)o1, CN(C)c1[c]cc(S)o1 + [H], 120.1